# Proton affinities, calculated (isolated molecules, 298.15 K, machine-learned potential, ±0.5 kcal/mol)

## Brc1cc(-c2ccncc2)n[nH]1

ion formed: atom; proton affinity (kcal/mol)
Brc1cc(-c2cc[nH+]cc2)n[nH]1: N; 229.6
Brc1cc(-c2ccncc2)[nH+][nH]1: N; 209.3

## CC(C)CC(=O)CBr

CC(C)CC(=[OH+])CBr: O; 197.6

## CC(C)(c1cnsc1)[Si](C)(C)C

CC(C)(c1c[nH+]sc1)[Si](C)(C)C: N; 218.3